Conformers of COc1ccccc1[C@@H](C)N(C)CC(F)(F)F (calculated, gas phase, atoms numbered as in the SMILES, hydrogens last, ±0.004 eV)

| conformer | shape | energy above the lowest (eV) |
| --- | --- | --- |
| 1 | C1-O2-C3-C4 -1°; C7-C8-C9-C10 -85°; C8-C9-N11-C12 -172°; C9-N11-C13-C14 -148°; N11-C13-C14-F15 60° | 0.000 |
| 2 | C1-O2-C3-C4 -1°; C7-C8-C9-C10 -91°; C8-C9-N11-C12 68°; C9-N11-C13-C14 -71°; N11-C13-C14-F15 51° | 0.024 |
| 3 | C1-O2-C3-C4 0°; C7-C8-C9-C10 -45°; C8-C9-N11-C12 -61°; C9-N11-C13-C14 135°; N11-C13-C14-F15 179° | 0.028 |
| 4 | C1-O2-C3-C4 -5°; C7-C8-C9-C10 -79°; C8-C9-N11-C12 -173°; C9-N11-C13-C14 66°; N11-C13-C14-F15 -64° | 0.034 |
| 5 | C1-O2-C3-C4 1°; C7-C8-C9-C10 135°; C8-C9-N11-C12 64°; C9-N11-C13-C14 -136°; N11-C13-C14-F15 -178° | 0.077 |